**Calculated conformers of O=C(O)[C@@H]1CCCC[C@@H](C(=O)CB(O)O)C1 (gas phase, atoms numbered as in the SMILES, hydrogens last, from a machine-learned potential, ±0.4 kJ/mol)**

{"conformer": "1", "shape": "O1-C2-O3-H17 0°; O1-C2-C4-C5 128°; C8-C9-C10-O11 14°; C9-C10-C12-B13 128°; C10-C12-B13-O14 33°; hydrogen bond O14-H···O11 1.98 Å", "relative_energy_kj_per_mol": 0.00}
{"conformer": "2", "shape": "O1-C2-O3-H17 2°; O1-C2-C4-C5 26°; C8-C9-C10-O11 -95°; C9-C10-C12-B13 112°; C10-C12-B13-O14 50°; hydrogen bond O14-H···O11 2.19 Å", "relative_energy_kj_per_mol": 4.30}
{"conformer": "3", "shape": "O1-C2-O3-H17 1°; O1-C2-C4-C5 -112°; C8-C9-C10-O11 19°; C9-C10-C12-B13 133°; C10-C12-B13-O14 -151°; hydrogen bond O15-H···O11 1.96 Å", "relative_energy_kj_per_mol": 9.10}
{"conformer": "4", "shape": "O1-C2-O3-H17 0°; O1-C2-C4-C5 -123°; C8-C9-C10-O11 14°; C9-C10-C12-B13 141°; C10-C12-B13-O14 -155°; hydrogen bond O15-H···O11 1.92 Å", "relative_energy_kj_per_mol": 9.90}